A relaxed molecule: calculated positions (Å); atoms in the order of the SMILES, hydrogens last

O=C(CCO)C(=O)c1ccc(F)cc1

atom	x (Å)	y (Å)	z (Å)
O1	-0.390	0.447	-1.837
C2	0.279	0.997	-0.987
C3	0.468	2.485	-0.906
C4	-0.167	3.215	-2.073
O5	-1.572	3.051	-2.107
C6	1.063	0.161	0.034
O7	2.205	0.509	0.264
C8	0.445	-1.027	0.662
C9	1.253	-1.813	1.492
C10	0.730	-2.917	2.142
C11	-0.611	-3.217	1.951
F12	-1.122	-4.282	2.579
C13	-1.438	-2.460	1.143
C14	-0.901	-1.358	0.492
H15	1.539	2.683	-0.835
H16	0.030	2.820	0.039
H17	0.016	4.282	-1.979
H18	0.286	2.877	-3.009
H19	-1.731	2.132	-2.339
H20	2.289	-1.538	1.615
H21	1.332	-3.541	2.785
H22	-2.475	-2.738	1.028
H23	-1.531	-0.765	-0.153